## Conformers of CC(C)c1nc(S(C)(=O)=O)c[nH]1, computed (isolated molecules, atoms numbered as in the SMILES, hydrogens last, ±0.1 kcal/mol)

conformer  shape                                energy above the lowest (kcal/mol)
1          C1-C2-C4-N5 -40°; N5-C6-S7-C8 59°    0.00
2          C1-C2-C4-N5 -102°; N5-C6-S7-C8 -61°  0.06
3          C1-C2-C4-N5 -74°; N5-C6-S7-C8 57°    0.25
4          C1-C2-C4-N5 86°; N5-C6-S7-C8 -58°    0.29